## Computed conformers of CC(C)(C)CC(O)(O)S(C)(=O)=O (isolated molecules, atoms numbered as in the SMILES, hydrogens last, machine-learned potential, ±0.1 kcal/mol)

conformer: shape | ΔE (kcal/mol)
1: C1-C2-C5-C6 76°; C2-C5-C6-O7 74°; C5-C6-O7-H24 160°; C5-C6-O8-H25 178°; C5-C6-S9-C10 73°; hydrogen bond O7-H···O11 2.21 Å | 0.00
2: C1-C2-C5-C6 45°; C2-C5-C6-O7 51°; C5-C6-O7-H24 163°; C5-C6-O8-H25 66°; C5-C6-S9-C10 86°; hydrogen bond O7-H···O11 2.12 Å | 0.42
3: C1-C2-C5-C6 167°; C2-C5-C6-O7 -70°; C5-C6-O7-H24 -71°; C5-C6-O8-H25 174°; C5-C6-S9-C10 -48° | 0.43